Computed bond strengths (isolated molecules, 298.15 K, machine-learned potential, ±0.5 kcal/mol)

Nc1ccc(-c2ccon2)cc1:

| bond | radicals formed | bond dissociation enthalpy (kcal/mol) |
| --- | --- | --- |
| C-C | Nc1cc[c]cc1 + [c]1ccon1 | 125.1 |
| C-H | Nc1ccc(-c2[c]con2)cc1 + hydrogen atom, [H] | 120.7 |
| C-H | Nc1ccc(-c2c[c]on2)cc1 + hydrogen atom, [H] | 118.4 |
| C-H | Nc1[c]cc(-c2ccon2)cc1 + hydrogen atom, [H] | 113.3 |
| C-H | Nc1c[c]c(-c2ccon2)cc1 + hydrogen atom, [H] | 112.3 |
| C-N | amino radical, [NH2] + [c]1ccc(-c2ccon2)cc1 | 105.0 |
| N-H | [NH]c1ccc(-c2ccon2)cc1 + hydrogen atom, [H] | 90.4 |

Nc1ccno1:

| bond | radicals formed | bond dissociation enthalpy (kcal/mol) |
| --- | --- | --- |
| C-H | Nc1[c]cno1 + hydrogen atom, [H] | 121.9 |
| C-H | Nc1c[c]no1 + hydrogen atom, [H] | 116.0 |
| C-N | amino radical, [NH2] + [c]1ccno1 | 112.5 |
| N-H | [NH]c1ccno1 + hydrogen atom, [H] | 87.0 |

Nc1ccon1:

| bond | radicals formed | bond dissociation enthalpy (kcal/mol) |
| --- | --- | --- |
| C-H | Nc1[c]con1 + hydrogen atom, [H] | 121.3 |
| C-H | Nc1c[c]on1 + hydrogen atom, [H] | 118.0 |
| C-N | amino radical, [NH2] + [c]1ccon1 | 110.0 |
| N-H | [NH]c1ccon1 + hydrogen atom, [H] | 94.6 |

O=C(O)Cc1cc(-c2ccco2)no1:

| bond | radicals formed | bond dissociation enthalpy (kcal/mol) |
| --- | --- | --- |
| C-C | O=C(O)Cc1c[c]no1 + [c]1ccco1 | 130.3 |
| C-H | O=C(O)Cc1[c]c(-c2ccco2)no1 + hydrogen atom, [H] | 122.1 |
| C-H | O=C(O)Cc1cc(-c2[c]cco2)no1 + hydrogen atom, [H] | 121.1 |
| C-H | O=C(O)Cc1cc(-c2cc[c]o2)no1 + hydrogen atom, [H] | 120.2 |
| C-H | O=C(O)Cc1cc(-c2c[c]co2)no1 + hydrogen atom, [H] | 119.5 |
| O-H | [O]C(=O)Cc1cc(-c2ccco2)no1 + hydrogen atom, [H] | 110.1 |
| C-O | O=[C]Cc1cc(-c2ccco2)no1 + hydroxyl radical, [OH] | 109.2 |
| C-C | [CH2]C(=O)O + [c]1cc(-c2ccco2)no1 | 105.4 |
| C-H | O=C(O)[CH]c1cc(-c2ccco2)no1 + hydrogen atom, [H] | 82.6 |
| C-C | O=[C]O + [CH2]c1cc(-c2ccco2)no1 | 77.7 |

O=C(O)Cc1cc(C2CO2)on1:

| bond | radicals formed | bond dissociation enthalpy (kcal/mol) |
| --- | --- | --- |
| C-H | O=C(O)Cc1[c]c(C2CO2)on1 + hydrogen atom, [H] | 122.5 |
| C-C | O=C(O)Cc1c[c]on1 + [CH]1CO1 | 115.7 |
| O-H | [O]C(=O)Cc1cc(C2CO2)on1 + hydrogen atom, [H] | 110.3 |
| C-O | O=[C]Cc1cc(C2CO2)on1 + hydroxyl radical, [OH] | 109.6 |
| C-H | O=C(O)Cc1cc(C2[CH]O2)on1 + hydrogen atom, [H] | 104.2 |
| C-C | [CH2]C(=O)O + [c]1cc(C2CO2)on1 | 104.1 |
| C-H | O=C(O)Cc1cc([C]2CO2)on1 + hydrogen atom, [H] | 98.4 |
| C-H | O=C(O)[CH]c1cc(C2CO2)on1 + hydrogen atom, [H] | 87.3 |
| C-C | O=[C]O + [CH2]c1cc(C2CO2)on1 | 82.8 |

O=C(O)Cc1cc(CCl)no1:

| bond | radicals formed | bond dissociation enthalpy (kcal/mol) |
| --- | --- | --- |
| C-H | O=C(O)Cc1[c]c(CCl)no1 + hydrogen atom, [H] | 122.4 |
| O-H | [O]C(=O)Cc1cc(CCl)no1 + hydrogen atom, [H] | 110.9 |
| C-O | O=[C]Cc1cc(CCl)no1 + hydroxyl radical, [OH] | 109.9 |
| C-C | [CH2]C(=O)O + ClCc1c[c]on1 | 106.2 |
| C-C | O=C(O)Cc1c[c]no1 + [CH2]Cl | 105.4 |
| C-H | O=C(O)Cc1cc([CH]Cl)no1 + hydrogen atom, [H] | 89.4 |
| C-H | O=C(O)[CH]c1cc(CCl)no1 + hydrogen atom, [H] | 83.8 |
| C-C | O=[C]O + [CH2]c1cc(CCl)no1 | 78.7 |
| C-Cl | [CH2]c1cc(CC(=O)O)on1 + chlorine atom, [Cl] | 73.4 |

O=C(O)Cc1ccno1:

| bond | radicals formed | bond dissociation enthalpy (kcal/mol) |
| --- | --- | --- |
| C-H | O=C(O)Cc1[c]cno1 + hydrogen atom, [H] | 121.2 |
| C-H | O=C(O)Cc1c[c]no1 + hydrogen atom, [H] | 115.8 |
| O-H | [O]C(=O)Cc1ccno1 + hydrogen atom, [H] | 110.0 |
| C-O | O=[C]Cc1ccno1 + hydroxyl radical, [OH] | 108.9 |
| C-C | [CH2]C(=O)O + [c]1ccno1 | 104.9 |
| C-H | O=C(O)[CH]c1ccno1 + hydrogen atom, [H] | 86.3 |
| C-C | O=[C]O + [CH2]c1ccno1 | 77.5 |

O=C(O)c1cc(-c2ccccc2)no1:

| bond | radicals formed | bond dissociation enthalpy (kcal/mol) |
| --- | --- | --- |
| C-C | O=C(O)c1c[c]no1 + phenyl radical, [c]1ccccc1 | 124.3 |
| C-H | O=C(O)c1[c]c(-c2ccccc2)no1 + hydrogen atom, [H] | 121.8 |
| C-H | O=C(O)c1cc(-c2cc[c]cc2)no1 + hydrogen atom, [H] | 113.1 |
| C-H | O=C(O)c1cc(-c2c[c]ccc2)no1 + hydrogen atom, [H] | 113.0 |
| C-H | O=C(O)c1cc(-c2[c]cccc2)no1 + hydrogen atom, [H] | 112.6 |
| O-H | [O]C(=O)c1cc(-c2ccccc2)no1 + hydrogen atom, [H] | 111.5 |
| C-O | O=[C]c1cc(-c2ccccc2)no1 + hydroxyl radical, [OH] | 109.7 |
| C-C | O=[C]O + [c]1cc(-c2ccccc2)no1 | 108.8 |